Conformers (computed, isolated molecules, atoms numbered as in the SMILES, hydrogens last, machine-learned potential, ±0.4 kJ/mol)

**OB(O)[C@@H]1N[C@@H]1c1ccncc1**

conformer  shape                                                                                                  energy above the lowest (kJ/mol)
1          H13-O1-B2-O3 178°; O1-B2-O3-H14 1°; O1-B2-C4-N5 0°; N5-C6-C7-C8 -160°; hydrogen bond O1-H···N5 2.27 Å  0.0
2          H13-O1-B2-O3 179°; O1-B2-O3-H14 -3°; O1-B2-C4-N5 -176°; N5-C6-C7-C8 -1°                                15.4
3          H13-O1-B2-O3 -3°; O1-B2-O3-H14 180°; O1-B2-C4-N5 11°; N5-C6-C7-C8 -159°                                15.9

**OB(O)[C@@H]1N[C@H]1c1ccncc1**

conformer  shape                                                                                                    energy above the lowest (kJ/mol)
1          H13-O1-B2-O3 -1°; O1-B2-O3-H14 175°; O1-B2-C4-N5 -176°; N5-C6-C7-C8 36°; hydrogen bond O3-H···N5 2.22 Å  0.0
2          H13-O1-B2-O3 -180°; O1-B2-O3-H14 0°; O1-B2-C4-N5 -157°; N5-C6-C7-C8 -166°                                2.3
3          H13-O1-B2-O3 0°; O1-B2-O3-H14 -1°; O1-B2-C4-N5 -159°; N5-C6-C7-C8 -167°                                  13.8
4          H13-O1-B2-O3 4°; O1-B2-O3-H14 0°; O1-B2-C4-N5 46°; N5-C6-C7-C8 128°                                      35.6

**O=C(Oc1cccs1)N1CC[C@@H]2CCCC[C@H]21**

conformer  shape                                                                                             energy above the lowest (kJ/mol)
1          O1-C2-O3-C4 0°; C2-O3-C4-C5 180°; O1-C2-N9-C10 163°; C11 on C12 equatorial; N9 on C17 equatorial  0.0
2          O1-C2-O3-C4 1°; C2-O3-C4-C5 102°; O1-C2-N9-C10 164°; C11 on C12 equatorial; N9 on C17 equatorial  4.8
3          O1-C2-O3-C4 3°; C2-O3-C4-C5 -26°; O1-C2-N9-C10 165°; C11 on C12 equatorial; N9 on C17 equatorial  5.4
4          O1-C2-O3-C4 -5°; C2-O3-C4-C5 10°; O1-C2-N9-C10 -16°; C11 on C12 equatorial; N9 on C17 equatorial  6.2

**C=CC[C@@H](C=C)O/C=C/Cc1ccccc1**

conformer  shape                                                                                     energy above the lowest (kJ/mol)
1          C1-C2-C3-C4 -121°; C2-C3-C4-C5 172°; C3-C4-C5-C6 111°; C3-C4-O7-C8 157°; C4-O7-C8-C9 6°   0.0
2          C1-C2-C3-C4 -115°; C2-C3-C4-C5 74°; C3-C4-C5-C6 127°; C3-C4-O7-C8 78°; C4-O7-C8-C9 2°     0.8
3          C1-C2-C3-C4 -122°; C2-C3-C4-C5 70°; C3-C4-C5-C6 -105°; C3-C4-O7-C8 163°; C4-O7-C8-C9 2°   1.3
4          C1-C2-C3-C4 119°; C2-C3-C4-C5 64°; C3-C4-C5-C6 -116°; C3-C4-O7-C8 171°; C4-O7-C8-C9 174°  2.6
5          C1-C2-C3-C4 125°; C2-C3-C4-C5 -59°; C3-C4-C5-C6 128°; C3-C4-O7-C8 79°; C4-O7-C8-C9 2°     2.8

**COCC[C@@H](O)[C@H](O)C(F)(F)F**

conformer  shape                                                                                                                                                      energy above the lowest (kJ/mol)
1          C1-O2-C3-C4 178°; O2-C3-C4-C5 -63°; C3-C4-C5-O6 65°; C4-C5-O6-H21 -34°; C4-C5-C7-O8 -74°; hydrogen bond O6-H···O2 1.87 Å; hydrogen bond O8-H···O6 2.08 Å   0.0
2          C1-O2-C3-C4 179°; O2-C3-C4-C5 53°; C3-C4-C5-O6 -71°; C4-C5-O6-H21 43°; C4-C5-C7-O8 -175°; hydrogen bond O6-H···O2 1.92 Å; hydrogen bond O8-H···O6 2.06 Å   3.3
3          C1-O2-C3-C4 -173°; O2-C3-C4-C5 64°; C3-C4-C5-O6 -64°; C4-C5-O6-H21 26°; C4-C5-C7-O8 -91°; hydrogen bond O6-H···O2 1.87 Å; hydrogen bond O8-H···O6 2.06 Å   3.3
4          C1-O2-C3-C4 180°; O2-C3-C4-C5 -61°; C3-C4-C5-O6 69°; C4-C5-O6-H21 -42°; C4-C5-C7-O8 -171°; hydrogen bond O6-H···O2 1.88 Å; hydrogen bond O8-H···O6 2.02 Å  3.8
5          C1-O2-C3-C4 -180°; O2-C3-C4-C5 -50°; C3-C4-C5-O6 -174°; C4-C5-O6-H21 -165°; C4-C5-C7-O8 -69°; hydrogen bond O8-H···O6 2.15 Å                               7.4

**C=C(C)c1ccc(-c2ccc(Cl)cc2)[nH]1**

conformer  shape                                energy above the lowest (kJ/mol)
1          C1-C2-C4-C5 -177°; C6-C7-C8-C9 -25°  0.0
2          C1-C2-C4-C5 4°; C6-C7-C8-C9 24°      5.4